Calculated oxime formation with NO by substituent (gas phase, 298.15 K, ±0.4 kcal/mol)

substituent: molecule, product, reaction enthalpy (kcal/mol)
- trifluoromethoxy: O=CCC(=O)OC(F)(F)F, O=C(CC=NO)OC(F)(F)F + O, -15.3
- fluoro: O=CCC(=O)F, O=C(F)CC=NO + O, -15.2
- H: O=CCC=O, O=CCC=NO + O, -15.0
- hydroxy: O=CCC(=O)O, O=C(O)CC=NO + O, -14.8
- bromo: O=CCC(=O)Br, O=C(Br)CC=NO + O, -14.7
- methoxy: COC(=O)CC=O, COC(=O)CC=NO + O, -14.7
- phenoxy: O=CCC(=O)Oc1ccccc1, O=C(CC=NO)Oc1ccccc1 + O, -14.7
- chloro: O=CCC(=O)Cl, O=C(Cl)CC=NO + O, -14.6
- methylsulfonyl: CS(=O)(=O)C(=O)CC=O, CS(=O)(=O)C(=O)CC=NO + O, -14.6
- acetamido: CC(=O)NC(=O)CC=O, CC(=O)NC(=O)CC=NO + O, -14.6
- nitro: O=CCC(=O)[N+](=O)[O-], O=C(CC=NO)[N+](=O)[O-] + O, -14.5
- mercapto: O=CCC(=O)S, O=C(S)CC=NO + O, -13.7
- dimethylamino: CN(C)C(=O)CC=O, CN(C)C(=O)CC=NO + O, -13.5
- amino: NC(=O)CC=O, NC(=O)CC=NO + O, -13.4
- methylthio: CSC(=O)CC=O, CSC(=O)CC=NO + O, -13.4
- acetoxy: CC(=O)OC(=O)CC=O, CC(=O)OC(=O)CC=NO + O, -13.4
- methylsulfinyl: CS(=O)C(=O)CC=O, CS(=O)C(=O)CC=NO + O, -12.8